Proton affinities of CC(C)(C)C1CC(CN)OC1=O, calculated (isolated molecules, 298.15 K, ±2 kJ/mol)

ion formed: atom; proton affinity (kJ/mol)
- CC(C)(C)C1CC(C[NH3+])OC1=O: N; 910.2
- CC(C)(C)C1CC(CN)OC1=[OH+]: O; 878.1